Calculated positions (Å), displacements from the relaxed shape (Å), forces (eV/Å, ±0.009) and work on the way back, half of force times distance (eV), a distorted molecule. Atoms in the order of the SMILES, hydrogens last

CC(=O)O[C@H]1C[C@H]1/C=C/c1ccccc1:

Positions:
C1 -0.590 2.443 -2.824
C2 0.102 1.121 -2.947
O3 -0.362 0.123 -3.426
O4 1.354 1.184 -2.427
C5 2.039 -0.048 -2.417
C6 3.171 -0.137 -1.466
C7 1.894 -1.002 -1.211
C8 1.012 -0.477 -0.104
C9 0.204 -1.304 0.571
C10 -0.699 -0.926 1.662
C11 -1.698 -1.822 2.055
C12 -2.593 -1.502 3.069
C13 -2.499 -0.277 3.719
C14 -1.499 0.620 3.348
C15 -0.609 0.299 2.334
H16 0.080 3.252 -3.106
H17 -1.478 2.444 -3.446
H18 -0.877 2.592 -1.784
H19 2.093 -0.527 -3.383
H20 3.341 0.726 -0.838
H21 4.055 -0.677 -1.768
H22 1.917 -1.981 -1.380
H23 1.031 0.580 0.134
H24 0.181 -2.351 0.284
H25 -1.776 -2.776 1.549
H26 -3.360 -2.208 3.350
H27 -3.190 -0.025 4.510
H28 -1.411 1.569 3.858
H29 0.173 1.000 2.074

Displacements:
C1 0.000 0.000 0.000
C2 0.000 0.000 0.000
O3 0.000 0.000 0.000
O4 0.000 0.000 0.000
C5 0.000 0.000 0.000
C6 0.000 0.000 0.000
C7 0.001 -0.086 -0.014
C8 0.000 0.000 0.000
C9 0.000 0.000 0.000
C10 0.000 0.000 0.000
C11 0.000 0.000 0.000
C12 0.000 0.000 0.000
C13 0.000 0.000 0.000
C14 0.000 0.000 0.000
C15 0.000 0.000 0.000
H16 0.000 0.000 0.000
H17 0.000 0.000 0.000
H18 0.000 0.000 0.000
H19 0.000 0.000 0.000
H20 0.000 0.000 0.000
H21 0.000 0.000 0.000
H22 0.000 0.000 0.000
H23 0.000 0.000 0.000
H24 0.000 0.000 0.000
H25 0.000 0.000 0.000
H26 0.000 0.000 0.000
H27 0.000 0.000 0.000
H28 0.000 0.000 0.000
H29 0.000 0.000 0.000

Forces:
C1 0.010 0.023 -0.031
C2 -0.036 -0.012 -0.027
O3 0.007 0.016 0.005
O4 -0.042 -0.258 0.158
C5 0.177 -0.782 0.316
C6 -0.450 -0.791 -0.200
C7 -0.185 6.470 1.089
C8 0.389 -1.047 -0.624
C9 -0.087 0.069 0.116
C10 -0.025 -0.043 -0.005
C11 -0.011 0.006 0.006
C12 0.014 0.029 0.004
C13 0.019 0.009 -0.007
C14 -0.030 -0.014 0.001
C15 0.000 0.013 0.016
H16 -0.013 -0.014 0.006
H17 0.000 0.000 0.002
H18 -0.003 0.003 0.022
H19 0.074 0.104 -0.077
H20 -0.111 -0.128 0.150
H21 0.056 0.117 -0.101
H22 0.111 -3.724 -0.666
H23 0.146 -0.044 -0.177
H24 -0.012 0.014 0.017
H25 0.004 0.000 -0.001
H26 -0.012 -0.011 0.006
H27 0.004 -0.003 -0.003
H28 0.001 0.001 -0.001
H29 0.004 -0.003 0.000

Work:
C1 0.000
C2 0.000
O3 0.000
O4 0.000
C5 0.000
C6 0.000
C7 0.286
C8 0.000
C9 0.000
C10 0.000
C11 0.000
C12 0.000
C13 0.000
C14 0.000
C15 0.000
H16 0.000
H17 0.000
H18 0.000
H19 0.000
H20 0.000
H21 0.000
H22 0.000
H23 0.000
H24 0.000
H25 0.000
H26 0.000
H27 0.000
H28 0.000
H29 0.000

Sum of the work: 0.286 eV. Energy above the relaxed shape: 0.272 eV